## Geometry of C#Cc1cccc(C(=O)OC(F)(F)F)c1S, C10H5F3O2S, computed (isolated molecules, Å, at the energy minimum)

Rotational constants (GHz): 1.104, 0.257, 0.216

21
C10H5F3O2S
C 0.25 2.18 1.39
H 0.07 -0.25 -2.70
S 0.25 1.05 -2.44
C -0.08 -0.18 1.46
C 0.16 0.92 -0.70
C 0.06 1.02 2.12
F -0.73 -4.58 1.06
F -1.61 -4.00 -0.80
C 0.69 4.38 -1.34
C -0.04 -0.26 0.06
C -0.55 -3.86 -0.03
H 0.01 1.06 3.20
H 0.36 3.14 1.88
H 0.84 5.28 -1.88
C -0.20 -1.59 -0.57
F 0.51 -4.31 -0.67
H -0.24 -1.09 2.03
O -0.17 -1.86 -1.74
C 0.31 2.14 -0.00
C 0.51 3.35 -0.73
O -0.40 -2.56 0.39